# Conformers of Nc1ccc(OC(F)(F)F)o1, calculated (isolated molecules, atoms numbered as in the SMILES, hydrogens last, machine-learned potential, ±0.1 kcal/mol)

| conformer | shape | relative energy (kcal/mol) |
| --- | --- | --- |
| 1 | H12-N1-C2-C3 -145°; C4-C5-O6-C7 -88°; C5-O6-C7-F8 65° | 0.00 |
| 2 | H12-N1-C2-C3 -136°; C4-C5-O6-C7 -1°; C5-O6-C7-F8 -180° | 1.50 |